Reaction enthalpies from bond strengths (computed, isolated molecules, 298.15 K, bond dissociation enthalpies in kcal/mol, machine-learned potential, ±0.6 kcal/mol)

CC(C)C1CCN(C2CC2)C(=O)C1 + Br -> O=C1CC(Br)CCN1C1CC1 + CCC
Broken: C-C in CC(C)C1CCN(C2CC2)C(=O)C1 86.1, Br-H in Br 87.2
Formed: C-Br in O=C1CC(Br)CCN1C1CC1 70.8, C-H in CCC 98.4
ΔH = 173.3 - 169.2 = 4.1 kcal/mol

CC(C)C1CCN(C=O)C(=O)C1 + C -> CC=O + CC(C)C1CCNC(=O)C1
Broken: C-N in CC(C)C1CCN(C=O)C(=O)C1 99.4, C-H in C 104.7
Formed: C-C in CC=O 84.4, N-H in CC(C)C1CCNC(=O)C1 107.4
ΔH = 204.1 - 191.8 = 12.3 kcal/mol

CC(C)C1CCN(Cc2ccccc2)C(=O)C1 + F -> FCc1ccccc1 + CC(C)C1CCNC(=O)C1
Broken: C-N in CC(C)C1CCN(Cc2ccccc2)C(=O)C1 81.7, F-H in F 136.3
Formed: C-F in FCc1ccccc1 98.9, N-H in CC(C)C1CCNC(=O)C1 107.4
ΔH = 218.0 - 206.3 = 11.7 kcal/mol